# Isomers (computed, gas phase, 298.15 K)

## C7H8F3NO4 (±0.03 eV)

isomer: ΔH relative to the lowest isomer listed (eV)
CC(=O)NCC(=O)OC(=O)CC(F)(F)F: 0.000
O=C1NC(=O)[C@H](OC(F)(F)F)[C@H]1CCO: 0.180
CC(=O)N/C=C\C(=O)OCOC(F)(F)F: 0.426
CC(=O)NCC(=O)C(=O)COC(F)(F)F: 0.955
CC(=O)C/C=N\OC(=O)COC(F)(F)F: 2.588
C=C[C@H](OC/C=C/[N+](=O)[O-])OC(F)(F)F: 5.177

## C11H10N2S2 (±0.03 eV)

N#CCCSSCc1ccc(C#N)cc1: 0.000
c1ccc(S[C@H]2CNc3sncc32)cc1: 0.469
C=Cc1cc(CSc2cccnn2)cs1: 1.580

## C6H11ClO (±0.016 eV)

OC[C@H]1CC[C@H](Cl)C1: 0.000
C[C@H](CC=O)CCCl: 0.185
C/C(=C/CCl)CCO: 0.593
C=C[C@H](Cl)CCOC: 1.098
COCC/C=C/CCl: 1.150

## C4H5NO2S (±0.016 eV)

NC(=O)CC(S)=C=O: 0.000
C[S@](=O)[C@H]1O[C@@H]1C#N: 2.197
C=C(S)/C=C/[N+](=O)[O-]: 3.364
CSC1=C[C@H]1[N+](=O)[O-]: 4.501
CSCC#C[N+](=O)[O-]: 4.888
CS[C@H]1C=C1[N+](=O)[O-]: 5.321

## C15H17ClN2O2S (±0.04 eV)

C[C@H](c1c[nH]c(S(=O)(=O)Nc2ccccc2)c1)C1(Cl)CC1: 0.000
CCOc1ccc(CNc2cc(NO)ccc2S)c(Cl)c1: 0.697
C#CCC(C)(C)c1cc(CN)c(Cl)c(S(N)(=O)=O)c1C#C: 2.864

## C5H10N2O3 (±0.009 eV)

CN(C)C/C=C/O[N+](=O)[O-]: 0.000
CN(C)C/C=C\O[N+](=O)[O-]: 0.006

## C4H6ClF2NO (±0.008 eV)

O/N=C(/CCl)CC(F)F: 0.000
O/N=C(\CCl)CC(F)F: 0.085

## C5H10N2O (±0.008 eV)

C/C=N/CNC(C)=O: 0.000
C/C=N\CNC(C)=O: 0.130